Electron affinities of radicals (computed, gas phase, 298.15 K, ±1.9 kJ/mol)

{"radical": "CN(C)CNC(=O)[CH]N", "anion": "CN(C)CNC(=O)[CH-]N", "electron_affinity_kj_per_mol": 89.0}
{"radical": "C=CC(CC[NH])=NC", "anion": "C=CC(CC[NH-])=NC", "electron_affinity_kj_per_mol": 105.5}
{"radical": "[NH]CC(F)CC(F)F", "anion": "[NH-]CC(F)CC(F)F", "electron_affinity_kj_per_mol": 128.3}
{"radical": "COC(=O)NC[NH]", "anion": "COC(=O)NC[NH-]", "electron_affinity_kj_per_mol": 135.4}
{"radical": "C[Si](C)(C)C([O])CO", "anion": "C[Si](C)(C)C([O-])CO", "electron_affinity_kj_per_mol": 199.1}
{"radical": "CC(=O)[CH]SCCl", "anion": "CC(=O)[CH-]SCCl", "electron_affinity_kj_per_mol": 217.0}
{"radical": "[CH2]C(=O)CSCCl", "anion": "[CH2-]C(=O)CSCCl", "electron_affinity_kj_per_mol": 226.5}
{"radical": "C[Si](C)(C)C(O)C[O]", "anion": "C[Si](C)(C)C(O)C[O-]", "electron_affinity_kj_per_mol": 238.9}
{"radical": "COC(=O)[N]CN", "anion": "COC(=O)[N-]CN", "electron_affinity_kj_per_mol": 268.4}
{"radical": "CN(C)C[N]C(=O)CN", "anion": "CN(C)C[N-]C(=O)CN", "electron_affinity_kj_per_mol": 276.2}
{"radical": "[C]#CC=CC[N+](=O)[O-]", "anion": "[C-]#CC=CC[N+](=O)[O-]", "electron_affinity_kj_per_mol": 348.9}